Bond strengths (calculated, isolated molecules, 298.15 K, ±2 kJ/mol)

**NCC(CCCl)[N+](=O)[O-]**

| bond | radicals formed | bond dissociation enthalpy (kJ/mol) |
| --- | --- | --- |
| C-N | [NH2] + [CH2]C(CCCl)[N+](=O)[O-] | 366.4 |
| C-C | [CH2]N + O=[N+]([O-])[CH]CCCl | 341.5 |
| C-C | NC[CH][N+](=O)[O-] + [CH2]CCl | 366.7 |
| C-C | [CH2]C(CN)[N+](=O)[O-] + [CH2]Cl | 373.8 |
| C-Cl | [CH2]CC(CN)[N+](=O)[O-] + [Cl] | 354.7 |
| N-H | [NH]CC(CCCl)[N+](=O)[O-] + [H] | 426.6 |
| C-H | N[CH]C(CCCl)[N+](=O)[O-] + [H] | 378.2 |
| C-H | NC[C](CCCl)[N+](=O)[O-] + [H] | 402.3 |
| C-H | NCC([CH]CCl)[N+](=O)[O-] + [H] | 415.8 |
| C-H | NCC(C[CH]Cl)[N+](=O)[O-] + [H] | 408.9 |
| C-N | NC[CH]CCCl + O=[N+][O-] | 263.3 |

**NCC(CCF)[N+](=O)[O-]**

| bond | radicals formed | bond dissociation enthalpy (kJ/mol) |
| --- | --- | --- |
| C-N | [NH2] + [CH2]C(CCF)[N+](=O)[O-] | 364.4 |
| C-C | [CH2]N + O=[N+]([O-])[CH]CCF | 338.8 |
| C-C | NC[CH][N+](=O)[O-] + [CH2]CF | 369.3 |
| C-C | [CH2]C(CN)[N+](=O)[O-] + [CH2]F | 385.7 |
| C-F | [CH2]CC(CN)[N+](=O)[O-] + [F] | 470.5 |
| N-H | [NH]CC(CCF)[N+](=O)[O-] + [H] | 421.9 |
| C-H | N[CH]C(CCF)[N+](=O)[O-] + [H] | 376.4 |
| C-H | NC[C](CCF)[N+](=O)[O-] + [H] | 394.1 |
| C-H | NCC([CH]CF)[N+](=O)[O-] + [H] | 420.6 |
| C-H | NCC(C[CH]F)[N+](=O)[O-] + [H] | 416.8 |
| C-N | NC[CH]CCF + O=[N+][O-] | 263.0 |

**NCC(CCO)CC(=O)O**

| bond | radicals formed | bond dissociation enthalpy (kJ/mol) |
| --- | --- | --- |
| C-N | [NH2] + [CH2]C(CCO)CC(=O)O | 362.1 |
| C-C | [CH2]N + O=C(O)C[CH]CCO | 332.2 |
| C-C | NC[CH]CC(=O)O + [CH2]CO | 367.1 |
| C-C | [CH2]C(CN)CC(=O)O + [CH2]O | 361.8 |
| C-O | [CH2]CC(CN)CC(=O)O + [OH] | 396.5 |
| C-C | NC[CH]CCO + [CH2]C(=O)O | 342.2 |
| C-C | [CH2]C(CN)CCO + O=[C]O | 380.9 |
| C-O | NCC(C[C]=O)CCO + [OH] | 451.8 |
| N-H | [NH]CC(CCO)CC(=O)O + [H] | 416.0 |
| C-H | N[CH]C(CCO)CC(=O)O + [H] | 388.0 |
| C-H | NC[C](CCO)CC(=O)O + [H] | 389.8 |
| C-H | NCC([CH]CO)CC(=O)O + [H] | 409.8 |
| C-H | NCC(C[CH]O)CC(=O)O + [H] | 385.4 |
| O-H | NCC(CC[O])CC(=O)O + [H] | 436.1 |
| C-H | NCC([CH]C(=O)O)CCO + [H] | 384.9 |
| O-H | NCC(CCO)CC([O])=O + [H] | 457.0 |